**Computed conformers (isolated molecules, atoms numbered as in the SMILES, hydrogens last, ±0.4 kJ/mol)**

**CS(=O)(=O)[C@@H]1CC(=O)N(C2CC2)C1**

conformer: shape | energy above the lowest (kJ/mol)
- 1: C1-S2-C5-C6 55°; C7-N9-C10-C11 -132° | 0.00
- 2: C1-S2-C5-C6 -66°; C7-N9-C10-C11 62° | 1.06
- 3: C1-S2-C5-C6 57°; C7-N9-C10-C11 48° | 1.86
- 4: C1-S2-C5-C6 -65°; C7-N9-C10-C11 -48° | 2.70
- 5: C1-S2-C5-C6 -68°; C7-N9-C10-C11 -120° | 2.95

**CS(=O)(=O)[C@@H]1CC(=O)N(Cc2ccccc2)C1**

- 1: C1-S2-C5-C6 59°; C7-N9-C10-C11 -94°; N9-C10-C11-C12 83° | 0.00
- 2: C1-S2-C5-C6 -67°; C7-N9-C10-C11 -91°; N9-C10-C11-C12 75° | 7.15
- 3: C1-S2-C5-C6 -66°; C7-N9-C10-C11 116°; N9-C10-C11-C12 120° | 7.35
- 4: C1-S2-C5-C6 177°; C7-N9-C10-C11 -95°; N9-C10-C11-C12 -107° | 9.75

**CS(=O)(=O)[C@@H]1CC(=O)N(S(C)(=O)=O)C1**

- 1: C1-S2-C5-C6 59°; C7-N9-S10-C11 60° | 0.00
- 2: C1-S2-C5-C6 -176°; C7-N9-S10-C11 -54° | 0.18
- 3: C1-S2-C5-C6 179°; C7-N9-S10-C11 -57° | 3.84
- 4: C1-S2-C5-C6 176°; C7-N9-S10-C11 63° | 4.89
- 5: C1-S2-C5-C6 -67°; C7-N9-S10-C11 65° | 5.67